Bonds broken and formed (computed, isolated molecules, 298.15 K, bond dissociation enthalpies in kJ/mol, ±2 kJ/mol)

O=CCc1c[nH]c(F)n1 + Cl (hydrogen chloride) → O=CC(Cl)c1c[nH]c(F)n1 + [H][H] (hydrogen)
Broken: C-H in O=CCc1c[nH]c(F)n1 334.7, Cl-H in Cl (hydrogen chloride) 431.1
Formed: C-Cl in O=CC(Cl)c1c[nH]c(F)n1 253.9, H-H in [H][H] (hydrogen) 435.4
ΔH = 765.8 - 689.3 = 76.5 kJ/mol

CSCOc1cccc(C(N)=O)c1 + N (ammonia) → CSN + COc1cccc(C(N)=O)c1
Broken: S-C in CSCOc1cccc(C(N)=O)c1 298.9, N-H in N (ammonia) 448.6
Formed: S-N in CSN 280.9, C-H in COc1cccc(C(N)=O)c1 410.7
ΔH = 747.5 - 691.6 = 55.9 kJ/mol